Computed bond dissociation enthalpies (gas phase, 298.15 K, some bonds left out, ±0.02 eV):

C#CN1CCCO1:

| bond | radicals formed | bond dissociation enthalpy (eV) |
| --- | --- | --- |
| C-N | [C]#C + C1C[N]OC1 | 4.113 |
| C-H | [C]#CN1CCCO1 + [H] | 4.913 |
| C-H | C#CN1[CH]CCO1 + [H] | 4.187 |
| C-H | C#CN1C[CH]CO1 + [H] | 4.313 |
| C-H | C#CN1CC[CH]O1 + [H] | 4.151 |

C1CC(N2CCCO2)C1:

| bond | radicals formed | bond dissociation enthalpy (eV) |
| --- | --- | --- |
| C-N | [CH]1CCC1 + C1C[N]OC1 | 2.974 |
| C-H | [CH]1CC(N2CCCO2)C1 + [H] | 4.347 |
| C-H | [CH]1CCC1N1CCCO1 + [H] | 4.386 |
| C-H | C1C[C](N2CCCO2)C1 + [H] | 4.104 |
| C-H | [CH]1CCON1C1CCC1 + [H] | 4.125 |
| C-H | [CH]1CON(C2CCC2)C1 + [H] | 4.312 |
| C-H | [CH]1CCN(C2CCC2)O1 + [H] | 4.086 |

C1CON(C2CC2)C1:

| bond | radicals formed | bond dissociation enthalpy (eV) |
| --- | --- | --- |
| C-N | C1C[N]OC1 + [CH]1CC1 | 3.284 |
| C-H | [CH]1CON(C2CC2)C1 + [H] | 4.311 |
| C-H | [CH]1CCN(C2CC2)O1 + [H] | 4.081 |
| C-H | C1CON([C]2CC2)C1 + [H] | 4.391 |
| C-H | [CH]1CC1N1CCCO1 + [H] | 4.779 |
| C-H | [CH]1CCON1C1CC1 + [H] | 4.097 |

C1CON(C2CO2)C1:

| bond | radicals formed | bond dissociation enthalpy (eV) |
| --- | --- | --- |
| C-N | C1C[N]OC1 + [CH]1CO1 | 3.190 |
| C-H | [CH]1CON(C2CO2)C1 + [H] | 4.255 |
| C-H | [CH]1CCN(C2CO2)O1 + [H] | 4.071 |
| C-H | C1CON([C]2CO2)C1 + [H] | 4.365 |
| C-H | [CH]1OC1N1CCCO1 + [H] | 4.400 |
| C-H | [CH]1CCON1C1CO1 + [H] | 4.089 |

C=C(C)N1CCCO1:

| bond | radicals formed | bond dissociation enthalpy (eV) |
| --- | --- | --- |
| C-C | C=[C]N1CCCO1 + [CH3] | 4.311 |
| C-N | C=[C]C + C1C[N]OC1 | 3.320 |
| C-H | [CH]=C(C)N1CCCO1 + [H] | 4.932 |
| C-H | [CH2]C(=C)N1CCCO1 + [H] | 3.898 |
| C-H | C=C(C)N1[CH]CCO1 + [H] | 4.022 |
| C-H | C=C(C)N1C[CH]CO1 + [H] | 4.294 |
| C-H | C=C(C)N1CC[CH]O1 + [H] | 4.098 |

CC#CN1CCCO1:

| bond | radicals formed | bond dissociation enthalpy (eV) |
| --- | --- | --- |
| C-C | [CH3] + [C]#CN1CCCO1 | 4.559 |
| C-N | [C]#CC + C1C[N]OC1 | 4.070 |
| C-H | [CH2]C#CN1CCCO1 + [H] | 3.865 |
| C-H | CC#CN1[CH]CCO1 + [H] | 4.170 |
| C-H | CC#CN1C[CH]CO1 + [H] | 4.312 |
| C-H | CC#CN1CC[CH]O1 + [H] | 4.137 |

CC(=O)CN1CCCO1:

| bond | radicals formed | bond dissociation enthalpy (eV) |
| --- | --- | --- |
| C-C | [CH3] + O=[C]CN1CCCO1 | 3.752 |
| C-C | C[C]=O + [CH2]N1CCCO1 | 3.399 |
| C-N | [CH2]C(C)=O + C1C[N]OC1 | 2.605 |
| C-H | [CH2]C(=O)CN1CCCO1 + [H] | 4.164 |
| C-H | CC(=O)[CH]N1CCCO1 + [H] | 3.578 |
| C-H | CC(=O)CN1[CH]CCO1 + [H] | 4.173 |
| C-H | CC(=O)CN1C[CH]CO1 + [H] | 4.319 |
| C-H | CC(=O)CN1CC[CH]O1 + [H] | 4.165 |

CC(=O)ON1CCCO1:

| bond | radicals formed | bond dissociation enthalpy (eV) |
| --- | --- | --- |
| C-O | C[C]=O + [O]N1CCCO1 | 2.930 |
| N-O | CC([O])=O + C1C[N]OC1 | 1.928 |
| C-H | [CH2]C(=O)ON1CCCO1 + [H] | 4.284 |
| C-H | CC(=O)ON1[CH]CCO1 + [H] | 4.255 |
| C-H | CC(=O)ON1C[CH]CO1 + [H] | 4.326 |
| C-H | CC(=O)ON1CC[CH]O1 + [H] | 4.200 |